# Conformers, computed (gas phase, atoms numbered as in the SMILES, hydrogens last, from a machine-learned potential, ±0.4 kJ/mol)

## CS[C@H](/C=C/c1cnno1)C(=O)c1nnno1

{"conformer": "1", "shape": "C1-S2-C3-C4 59°; S2-C3-C4-C5 -110°; C4-C5-C6-C7 179°; S2-C3-C11-O12 93°; C3-C11-C13-N14 -20°", "energy_above_the_lowest_kj_per_mol": 0.0}
{"conformer": "2", "shape": "C1-S2-C3-C4 52°; S2-C3-C4-C5 106°; C4-C5-C6-C7 -178°; S2-C3-C11-O12 96°; C3-C11-C13-N14 -21°", "energy_above_the_lowest_kj_per_mol": 0.6}
{"conformer": "3", "shape": "C1-S2-C3-C4 57°; S2-C3-C4-C5 32°; C4-C5-C6-C7 -180°; S2-C3-C11-O12 99°; C3-C11-C13-N14 -22°", "energy_above_the_lowest_kj_per_mol": 3.3}
{"conformer": "4", "shape": "C1-S2-C3-C4 53°; S2-C3-C4-C5 103°; C4-C5-C6-C7 5°; S2-C3-C11-O12 96°; C3-C11-C13-N14 -20°", "energy_above_the_lowest_kj_per_mol": 5.8}
{"conformer": "5", "shape": "C1-S2-C3-C4 60°; S2-C3-C4-C5 -110°; C4-C5-C6-C7 -10°; S2-C3-C11-O12 93°; C3-C11-C13-N14 -20°", "energy_above_the_lowest_kj_per_mol": 6.7}

## CS[C@H](/C=C\c1cnno1)C(=O)c1nnno1

{"conformer": "1", "shape": "C1-S2-C3-C4 52°; S2-C3-C4-C5 86°; C4-C5-C6-C7 -180°; S2-C3-C11-O12 97°; C3-C11-C13-N14 -24°", "energy_above_the_lowest_kj_per_mol": 0.0}
{"conformer": "2", "shape": "C1-S2-C3-C4 49°; S2-C3-C4-C5 90°; C4-C5-C6-C7 -25°; S2-C3-C11-O12 97°; C3-C11-C13-N14 -19°", "energy_above_the_lowest_kj_per_mol": 0.9}
{"conformer": "3", "shape": "C1-S2-C3-C4 54°; S2-C3-C4-C5 87°; C4-C5-C6-C7 179°; S2-C3-C11-O12 100°; C3-C11-C13-N14 159°", "energy_above_the_lowest_kj_per_mol": 7.1}
{"conformer": "4", "shape": "C1-S2-C3-C4 51°; S2-C3-C4-C5 90°; C4-C5-C6-C7 -25°; S2-C3-C11-O12 99°; C3-C11-C13-N14 164°", "energy_above_the_lowest_kj_per_mol": 9.5}